Electron affinities of radicals (computed, gas phase, 298.15 K, ±0.5 kcal/mol):

radical,anion,electron affinity (kcal/mol)
FC(F)C1CC([S])CN1,FC(F)C1CC([S-])CN1,57.3
FC(F)([S])c1nnno1,FC(F)([S-])c1nnno1,89.9